Enthalpies of homolysis (calculated, isolated molecules, 298.15 K, from a machine-learned potential, ±1.8 kJ/mol)

**OCS**

bond: radicals formed; enthalpy of homolysis (kJ/mol)
C-S: [CH2]O + [SH] (sulfanyl radical); 305
S-H: OC[S] + [H] (hydrogen atom); 365
C-O: [OH] (hydroxyl radical) + [CH2]S; 373
C-H: O[CH]S + [H] (hydrogen atom); 388
O-H: [O]CS + [H] (hydrogen atom); 442

**OC[SiH3]**

C-Si: [CH2]O + [SiH3]; 326
C-O: [OH] (hydroxyl radical) + [CH2][SiH3]; 362
C-H: O[CH][SiH3] + [H] (hydrogen atom); 376
Si-H: OC[SiH2] + [H] (hydrogen atom); 388
O-H: [O]C[SiH3] + [H] (hydrogen atom); 406

**C#CCCOB(O)O**

C-C: C#C[CH2] + [CH2]OB(O)O; 323
C-H: C#C[CH]COB(O)O + [H] (hydrogen atom); 379
C-H: C#CC[CH]OB(O)O + [H] (hydrogen atom); 409
C-O: C#CC[CH2] + [O]B(O)O; 409
O-H: C#CCCOB([O])O + [H] (hydrogen atom); 502
C-C: [C]#C + [CH2]COB(O)O; 527
C-H: [C]#CCCOB(O)O + [H] (hydrogen atom); 558
B-O: C#CCC[O] + O[B]O; 569
B-O: C#CCCO[B]O + [OH] (hydroxyl radical); 622

**C#CCOB(O)O**

C-O: C#C[CH2] + [O]B(O)O; 345
C-H: C#C[CH]OB(O)O + [H] (hydrogen atom); 364
C-C: [C]#C + [CH2]OB(O)O; 502
O-H: C#CCOB([O])O + [H] (hydrogen atom); 503
C-H: [C]#CCOB(O)O + [H] (hydrogen atom); 558
B-O: C#CC[O] + O[B]O; 570
B-O: C#CCO[B]O + [OH] (hydroxyl radical); 622

**C=CCCOB(O)O**

C-C: [CH2]C=C (allyl radical) + [CH2]OB(O)O; 307
C-H: C=C[CH]COB(O)O + [H] (hydrogen atom); 359
C-H: C=CC[CH]OB(O)O + [H] (hydrogen atom); 406
C-O: [CH2]CC=C + [O]B(O)O; 406
C-C: [CH]=C (vinyl radical) + [CH2]COB(O)O; 422
C-H: C=[C]CCOB(O)O + [H] (hydrogen atom); 451
C-H: [CH]=CCCOB(O)O + [H] (hydrogen atom); 463
O-H: C=CCCOB([O])O + [H] (hydrogen atom); 500
B-O: C=CCC[O] + O[B]O; 568
B-O: C=CCCO[B]O + [OH] (hydroxyl radical); 621

**C=CCOB(O)O**

C-H: C=C[CH]OB(O)O + [H] (hydrogen atom); 339
C-O: [CH2]C=C (allyl radical) + [O]B(O)O; 340
C-C: [CH]=C (vinyl radical) + [CH2]OB(O)O; 410
C-H: C=[C]COB(O)O + [H] (hydrogen atom); 458
C-H: [CH]=CCOB(O)O + [H] (hydrogen atom); 467
O-H: C=CCOB([O])O + [H] (hydrogen atom); 502
B-O: C=CC[O] + O[B]O; 569
B-O: C=CCO[B]O + [OH] (hydroxyl radical); 621